**Conformers (computed, isolated molecules, atoms numbered as in the SMILES, hydrogens last, ±0.4 kJ/mol)**

C=C[C@H](C=O)N/C=C/C1CCC1

conformer,shape,energy above the lowest (kJ/mol)
1,C1-C2-C3-C4 -96°; C2-C3-C4-O5 -129°; C2-C3-N6-C7 -83°; C3-N6-C7-C8 15°; C7-C8-C9-C10 -127°,0.0
2,C1-C2-C3-C4 -98°; C2-C3-C4-O5 -129°; C2-C3-N6-C7 -85°; C3-N6-C7-C8 16°; C7-C8-C9-C10 133°,5.5
3,C1-C2-C3-C4 -108°; C2-C3-C4-O5 -131°; C2-C3-N6-C7 -79°; C3-N6-C7-C8 -147°; C7-C8-C9-C10 -135°,13.1

C=C[C@H](C=O)N/C=C\CCO

conformer,shape,energy above the lowest (kJ/mol)
1,C1-C2-C3-C4 133°; C2-C3-C4-O5 -122°; C2-C3-N6-C7 -168°; C3-N6-C7-C8 -155°; C7-C8-C9-C10 81°; hydrogen bond N6-H···O11 2.19 Å; hydrogen bond O11-H···O5 2.03 Å,0.0
2,C1-C2-C3-C4 -109°; C2-C3-C4-O5 -130°; C2-C3-N6-C7 -80°; C3-N6-C7-C8 -148°; C7-C8-C9-C10 -90°,6.4
3,C1-C2-C3-C4 -134°; C2-C3-C4-O5 8°; C2-C3-N6-C7 55°; C3-N6-C7-C8 -150°; C7-C8-C9-C10 84°,13.0
4,C1-C2-C3-C4 -107°; C2-C3-C4-O5 -128°; C2-C3-N6-C7 -72°; C3-N6-C7-C8 -162°; C7-C8-C9-C10 -18°; hydrogen bond N6-H···O11 1.91 Å,14.3
5,C1-C2-C3-C4 -108°; C2-C3-C4-O5 -130°; C2-C3-N6-C7 -76°; C3-N6-C7-C8 -152°; C7-C8-C9-C10 -88°,14.9

C=C[C@H](C=O)N/C=C/CCl

conformer,shape,energy above the lowest (kJ/mol)
1,C1-C2-C3-C4 -101°; C2-C3-C4-O5 -127°; C2-C3-N6-C7 -84°; C3-N6-C7-C8 15°; C7-C8-C9-Cl10 112°,0.0
2,C1-C2-C3-C4 -97°; C2-C3-C4-O5 -128°; C2-C3-N6-C7 -81°; C3-N6-C7-C8 12°; C7-C8-C9-Cl10 -109°,0.3
3,C1-C2-C3-C4 -100°; C2-C3-C4-O5 -129°; C2-C3-N6-C7 -84°; C3-N6-C7-C8 15°; C7-C8-C9-Cl10 4°,8.1
4,C1-C2-C3-C4 -110°; C2-C3-C4-O5 -129°; C2-C3-N6-C7 -75°; C3-N6-C7-C8 -154°; C7-C8-C9-Cl10 -112°,8.2